## Tautomeric equilibria, computed (isolated molecules, 298.15 K, ±0.016 eV)

tautomer A: tautomer B | ΔH (A to B) (eV) | ΔG (A to B) (eV)
O=NC(CS)C1CC1: ON=C(CS)C1CC1 | -0.745 | -0.725